# Computed enthalpies of isomers of C6H12BNO2 (isolated molecules, 298.15 K, machine-learned potential, ±0.8 kJ/mol)

isomer: relative enthalpy (kJ/mol)
- CC(C)/C=C/C=N/B(O)O: 0.0
- CC(C)/C=C/C=N\B(O)O: 3.6
- CC(C)/C=C\C=N\B(O)O: 8.6
- CC(C)/C=C\C=N/B(O)O: 12.6